Calculated geometry (isolated molecules, Å, at the energy minimum)

15
C7H7Br
H 0.262 -1.111 -0.232
C -0.726 -0.044 -1.868
H 2.993 -2.000 2.270
Br -0.797 1.696 -2.654
C -0.332 -0.228 -0.426
C 2.381 -1.168 2.022
H -0.361 -0.764 -2.582
H -0.596 1.829 0.265
H 1.028 1.799 2.016
H -2.138 -1.464 -0.932
C -1.763 -0.453 -0.886
C 1.686 -0.221 1.740
H -2.481 0.298 -0.592
C 0.879 0.909 1.421
C -0.035 0.920 0.438
SMILES: C#C/C=C\[C@H]1C[C@H]1Br

15
C7H7Br
H 0.100 -2.725 0.965
C 0.655 0.715 0.826
C -1.298 -1.665 -1.741
C 0.030 -1.736 0.532
H 0.775 0.451 -1.391
H 1.170 1.335 1.545
H -1.837 -1.657 -2.655
C 0.603 -0.715 1.191
C 0.782 1.197 -0.611
H 1.097 -0.967 2.121
Br -0.976 3.157 0.698
C -0.487 1.401 0.131
H -1.349 0.815 -0.138
H 1.417 2.055 -0.773
C -0.681 -1.659 -0.702
SMILES: C#C/C=C\[C@H]1C[C@@H]1Br